# Computed proton affinities of CC(=O)Oc1ccn[nH]1 (gas phase, 298.15 K, ±0.5 kcal/mol)

ion formed             atom  proton affinity (kcal/mol)
CC(=O)Oc1cc[nH+][nH]1  N     219.5
CC(=[OH+])Oc1ccn[nH]1  O     186.0